## Conformers of O=C/C=C\C=N\OC(F)(F)F (computed, isolated molecules, atoms numbered as in the SMILES, hydrogens last, machine-learned potential, ±0.4 kJ/mol)

conformer	shape	energy above the lowest (kJ/mol)
1	O1-C2-C3-C4 -1°; C3-C4-C5-N6 180°; C5-N6-O7-C8 180°; N6-O7-C8-F9 180°	0.00
2	O1-C2-C3-C4 174°; C3-C4-C5-N6 -33°; C5-N6-O7-C8 178°; N6-O7-C8-F9 179°	12.14
3	O1-C2-C3-C4 -30°; C3-C4-C5-N6 -63°; C5-N6-O7-C8 179°; N6-O7-C8-F9 -62°	29.15